**Conformers (computed, gas phase, atoms numbered as in the SMILES, hydrogens last, ±0.004 eV)**

**C=CC[C@H](C#N)C[Si](C)(C)C**

conformer: shape | relative energy (eV)
1: C1-C2-C3-C4 -117°; C2-C3-C4-C5 -59°; C3-C4-C7-Si8 -180°; C4-C7-Si8-C9 156° | 0.000
2: C1-C2-C3-C4 -117°; C2-C3-C4-C5 -170°; C3-C4-C7-Si8 -177°; C4-C7-Si8-C9 -82° | 0.007
3: C1-C2-C3-C4 113°; C2-C3-C4-C5 -62°; C3-C4-C7-Si8 -179°; C4-C7-Si8-C9 -84° | 0.017
4: C1-C2-C3-C4 112°; C2-C3-C4-C5 -174°; C3-C4-C7-Si8 178°; C4-C7-Si8-C9 -85° | 0.028
5: C1-C2-C3-C4 123°; C2-C3-C4-C5 62°; C3-C4-C7-Si8 -70°; C4-C7-Si8-C9 -43° | 0.035

**COC(=N)CC(F)F**

1: C1-O2-C3-N4 -1°; O2-C3-C5-C6 -59°; C3-C5-C6-F7 179° | 0.000
2: C1-O2-C3-N4 -1°; O2-C3-C5-C6 -100°; C3-C5-C6-F7 65° | 0.064
3: C1-O2-C3-N4 0°; O2-C3-C5-C6 -122°; C3-C5-C6-F7 54° | 0.074
4: C1-O2-C3-N4 2°; O2-C3-C5-C6 54°; C3-C5-C6-F7 62° | 0.100
5: C1-O2-C3-N4 2°; O2-C3-C5-C6 74°; C3-C5-C6-F7 -66° | 0.183

**Cc1ccc(CO[SiH2][C@H]2CO2)cc1**

1: C4-C5-C6-O7 -121°; C5-C6-O7-Si8 65°; C6-O7-Si8-C9 -70°; O7-Si8-C9-C10 108° | 0.000
2: C4-C5-C6-O7 -109°; C5-C6-O7-Si8 67°; C6-O7-Si8-C9 57°; O7-Si8-C9-C10 -137° | 0.013
3: C4-C5-C6-O7 -121°; C5-C6-O7-Si8 122°; C6-O7-Si8-C9 -69°; O7-Si8-C9-C10 -19° | 0.017
4: C4-C5-C6-O7 -61°; C5-C6-O7-Si8 -94°; C6-O7-Si8-C9 47°; O7-Si8-C9-C10 -144° | 0.018

**N#CCC(=O)N[C@H](N)[C@H]1OCC[C@H](O)S1**

1: C2-C3-C4-O5 179°; C3-C4-N6-C7 177°; C4-N6-C7-N8 -164°; N6-C7-N8-H20 150°; N6-C7-C9-O10 70°; C7 on C9 equatorial; O14 on C13 axial | 0.000
2: C2-C3-C4-O5 -11°; C3-C4-N6-C7 -177°; C4-N6-C7-N8 -67°; N6-C7-N8-H20 -57°; N6-C7-C9-O10 -59°; C7 on C9 equatorial; O14 on C13 axial | 0.078
3: C2-C3-C4-O5 0°; C3-C4-N6-C7 -16°; C4-N6-C7-N8 -65°; N6-C7-N8-H20 -66°; N6-C7-C9-O10 62°; C7 on C9 equatorial; O14 on C13 axial | 0.189